Geometry (calculated, isolated molecules, Å, at the energy minimum)

25
C11H11FO2
C -0.537 -0.637 -3.844
C -0.235 -0.556 -1.452
C 0.901 1.414 2.362
H -2.837 -2.571 -2.273
C 0.735 1.849 3.799
C 0.144 -0.156 -2.736
C 0.545 -0.043 2.195
H 0.425 -0.622 3.104
H 0.108 -1.719 1.021
H 1.404 1.284 4.447
F -0.571 1.601 4.199
H 0.241 2.017 1.730
C -1.999 -1.902 -2.403
H 0.972 0.529 -2.842
H -0.236 -0.333 -4.836
O 2.256 1.663 2.049
H 2.316 1.522 1.094
H -2.141 -1.883 -4.542
C 0.513 -0.003 -0.290
C -1.310 -1.431 -1.291
H 0.933 2.912 3.902
C -1.609 -1.510 -3.678
O 1.239 0.974 -0.435
C 0.369 -0.670 1.024
H -1.627 -1.729 -0.302
SMILES: O=C(/C=C\[C@H](O)CF)c1ccccc1

34
C16H16O2
C -0.931 2.004 -0.055
H 2.434 -1.750 2.169
H 0.269 -0.565 2.251
H -0.982 1.395 2.015
C -0.346 -0.096 -1.328
C 2.152 1.852 0.816
H -1.799 -4.905 -2.825
H 4.236 1.681 0.347
H 2.074 2.861 0.430
O -0.366 4.352 1.376
H 0.254 3.321 2.986
H -0.237 2.515 -0.724
C -0.629 -1.388 -1.772
C -2.784 -1.249 -0.702
C 3.371 1.186 0.765
C -2.483 0.032 -0.273
H -1.095 -3.446 -3.555
H -0.390 -4.130 -2.069
C -0.308 1.941 1.346
H 4.423 -0.633 1.207
H 0.107 -1.920 -2.355
O -2.239 -3.215 -1.839
C 1.141 -0.071 1.843
H 0.614 0.342 -1.573
C -0.132 3.316 1.950
H -3.218 0.581 0.304
H -1.830 2.618 -0.007
C 3.477 -0.114 1.250
C 1.024 1.228 1.354
C 2.360 -0.740 1.791
C -1.854 -1.967 -1.456
C -1.319 -3.955 -2.616
H -3.734 -1.711 -0.474
C -1.259 0.634 -0.578
SMILES: COc1ccc(C[C@H](C=O)c2ccccc2)cc1

36
C14H20N2
C 1.876 2.959 0.216
C -1.448 -0.475 -1.161
H -0.787 -1.592 2.746
H -0.091 2.104 -2.905
C -0.818 -1.513 -0.241
C 1.308 -2.759 0.302
H -2.242 -0.870 -1.793
C -0.226 2.379 -0.780
H -2.149 2.171 -1.677
H 1.792 -3.708 0.070
H -0.675 -0.064 -1.815
N 1.761 2.569 -2.147
C 0.293 -2.399 -0.803
H 0.594 -0.111 0.509
H 2.099 -2.007 0.333
C -1.968 0.622 -0.198
H -2.177 2.746 -0.013
H 2.484 3.220 1.071
C -1.688 2.048 -0.694
H -0.132 -3.308 -1.230
C 0.518 2.712 0.351
C 0.092 -1.454 2.109
H -3.050 0.531 -0.082
H -1.611 -2.141 0.184
C 2.452 2.869 -1.046
H 0.806 -1.879 -1.615
N -1.330 0.373 1.119
H -0.178 -3.552 1.629
H 3.510 3.052 -1.183
C 0.639 -2.828 1.675
H -2.020 -0.032 1.739
H 1.341 -3.203 2.419
H 0.034 2.756 1.316
C -0.293 -0.634 0.887
C 0.454 2.336 -1.996
H 0.831 -0.916 2.704
SMILES: c1cncc(C[C@H]2C[C@H]3CCCC[C@@H]3N2)c1

36
C14H20N2
H -1.438 3.020 1.223
C -1.617 1.950 1.092
C 0.963 -0.150 3.710
H 0.646 2.776 2.354
H 2.734 -1.905 -2.474
C 1.907 -1.621 -1.822
H -2.659 0.122 -1.071
H 0.437 -2.082 -3.324
H 0.173 2.187 -1.795
H 2.165 -1.965 -0.816
C 0.626 -2.327 -2.274
H 1.606 0.286 -2.804
H 1.664 -0.651 4.366
C -0.706 -0.404 -1.482
C 0.398 1.746 2.587
H -1.496 -2.391 -1.829
H -2.670 1.768 1.315
H -0.356 -1.835 3.543
N 1.252 1.114 3.397
C 1.753 -0.098 -1.789
C 0.550 0.251 -0.936
H 2.660 0.366 -1.397
H 0.763 -3.408 -2.226
C 0.105 1.703 -0.819
H -1.985 2.275 -0.981
H -0.811 -0.096 -2.537
C -1.374 1.593 -0.383
C -0.755 1.178 2.047
H -1.920 -0.624 2.008
H 0.707 -0.149 0.072
H 0.702 2.281 -0.115
C -1.039 -0.139 2.403
C -0.168 -0.813 3.247
N -1.746 0.184 -0.643
C -0.593 -1.914 -1.443
H -0.473 -2.228 -0.403
SMILES: c1cncc(C[C@H]2C[C@@H]3CCCC[C@H]3N2)c1

28
C7H17N2OP
C -0.261 -0.909 2.092
C 0.646 2.680 -0.265
H -0.393 2.357 -0.322
H -2.319 -2.964 -3.065
H 0.096 -0.181 2.819
H -2.789 -0.746 -2.041
H 3.392 3.323 0.896
H -1.336 -0.989 2.198
H 0.191 -1.879 2.315
C 1.420 0.142 0.629
O -0.275 -0.284 -1.455
C -2.625 -1.685 -1.504
H -1.809 -2.317 0.371
H 3.466 1.936 -0.205
C -1.972 -1.383 -0.169
H -2.632 -0.761 0.441
P 1.444 1.910 1.194
H 1.142 2.401 -1.195
N 0.101 -0.450 0.766
C -0.647 -0.663 -0.349
N -1.815 -2.644 -2.250
H -0.988 -2.165 -2.584
H 2.127 -0.427 1.240
H -3.599 -2.136 -1.314
C 3.206 2.254 0.806
H 3.850 1.741 1.519
H 0.661 3.764 -0.152
H 1.718 0.073 -0.416
SMILES: CN(CP(C)C)C(=O)CCN

36
C15H18N2O
C -0.125 0.207 -1.344
C -0.003 2.157 0.984
H -0.347 2.122 -2.262
C 0.626 -4.918 -1.142
N 0.480 -7.505 -1.051
H -2.410 3.169 3.060
H 0.537 1.203 0.983
C 0.547 -6.349 -1.092
C -1.825 3.246 2.146
H -1.370 -4.685 -1.899
H -1.152 -0.137 -1.387
H -1.094 -0.005 1.908
H 2.645 -4.848 -0.417
H -1.219 4.147 2.197
C 0.064 1.691 -1.349
H 2.773 -2.382 -0.510
H -1.240 -2.231 -2.002
C -0.393 -2.793 -1.637
C 1.864 -2.885 -0.811
C -0.470 -4.174 -1.588
C 0.887 -0.662 -1.256
C 1.798 -4.269 -0.756
C 0.984 3.265 1.233
H 0.640 4.385 -0.511
H 1.537 3.176 2.160
C 0.772 -2.125 -1.240
H -2.430 0.846 1.105
H 1.129 1.941 -1.305
O -0.645 2.310 -0.285
N -0.965 2.075 2.043
H 1.929 5.048 0.644
C -1.756 0.858 1.970
H 1.897 -0.271 -1.167
H -2.354 0.769 2.875
C 1.199 4.287 0.409
H -2.512 3.335 1.296
SMILES: C=C[C@H](OC/C=C/c1ccc(C#N)cc1)N(C)C